Vibrations (calculated, gas phase, harmonic):

**OB(O)[C@@]12C[C@H](CNc3cc[nH]c3)CC[C@@H]1CCN2, C13H22BN3O2**

Frequencies (harmonic, cm-1): 20, 27, 50, 52, 65, 82, 125, 136, 168, 206, 226, 263, 299, 309, 326, 342, 352, 389, 398, 421, 445, 503, 549, 551, 568, 587, 619, 624, 634, 657, 679, 694, 697, 739, 751, 798, 805, 832, 845, 860, 874, 899, 907, 916, 945, 964, 967, 989, 1001, 1031, 1041, 1045, 1074, 1079, 1079, 1089, 1101, 1106, 1146, 1155, 1160, 1167, 1181, 1194, 1227, 1241, 1263, 1267, 1283, 1295, 1302, 1309, 1318, 1341, 1353, 1362, 1375, 1380, 1394, 1399, 1413, 1417, 1419, 1433, 1444, 1486, 1487, 1490, 1495, 1497, 1506, 1510, 1538, 1556, 1636, 3010, 3011, 3016, 3028, 3029, 3031, 3039, 3054, 3061, 3066, 3073, 3076, 3087, 3112, 3239, 3272, 3275, 3508, 3597, 3660, 3706, 3841
Zero-point energy: 939.2 kJ/mol
Entropy at 298.15 K (vibrations below 60 cm^-1 counted as 60): 566.8 J/(mol K)
Rotational constants (GHz): 0.581, 0.251, 0.237

**OC(O)([SiH3])CCl, C2H7ClO2Si**

Frequencies (harmonic, cm-1): 105, 143, 154, 213, 244, 324, 378, 386, 436, 541, 630, 643, 726, 781, 897, 922, 953, 961, 982, 1072, 1112, 1246, 1294, 1348, 1382, 1471, 2261, 2271, 2275, 3100, 3171, 3720, 3822
Zero-point energy: 239.0 kJ/mol
Entropy at 298.15 K (vibrations below 60 cm^-1 counted as 60): 368.5 J/(mol K)
Rotational constants (GHz): 4.413, 1.271, 1.231

**C#CC/C=C\c1cccc(CC=C)c1, C14H14**

Frequencies (harmonic, cm-1): 25, 39, 51, 83, 117, 127, 149, 213, 251, 280, 345, 346, 411, 440, 456, 471, 502, 561, 583, 643, 645, 647, 686, 716, 748, 757, 827, 896, 920, 929, 935, 941, 944, 971, 977, 992, 995, 1017, 1023, 1049, 1081, 1110, 1180, 1187, 1207, 1220, 1257, 1277, 1324, 1327, 1330, 1348, 1369, 1436, 1449, 1472, 1482, 1483, 1523, 1630, 1654, 1690, 1696, 2173, 3026, 3046, 3063, 3092, 3143, 3148, 3154, 3172, 3173, 3174, 3178, 3199, 3239, 3464
Zero-point energy: 609.4 kJ/mol
Entropy at 298.15 K (vibrations below 60 cm^-1 counted as 60): 486.9 J/(mol K)
Rotational constants (GHz): 0.826, 0.574, 0.384

**C#CC/C=N/OC(=O)CCl, C6H6ClNO2**

Frequencies (harmonic, cm-1): 26, 63, 93, 110, 123, 182, 233, 303, 306, 328, 385, 506, 535, 575, 656, 659, 673, 813, 878, 888, 943, 960, 991, 1007, 1106, 1174, 1207, 1244, 1313, 1333, 1377, 1454, 1470, 1698, 1858, 2184, 3051, 3110, 3112, 3149, 3168, 3462
Zero-point energy: 291.3 kJ/mol
Entropy at 298.15 K (vibrations below 60 cm^-1 counted as 60): 435.6 J/(mol K)
Rotational constants (GHz): 2.863, 0.393, 0.366

**C#CC/C=N\OC(=O)CCl, C6H6ClNO2**

Frequencies (harmonic, cm-1): 22, 54, 78, 116, 131, 176, 193, 250, 315, 469, 473, 479, 536, 560, 656, 671, 724, 811, 826, 879, 943, 975, 976, 996, 1068, 1176, 1206, 1232, 1299, 1336, 1358, 1452, 1454, 1696, 1860, 2188, 3055, 3089, 3113, 3170, 3194, 3463
Zero-point energy: 291.4 kJ/mol
Entropy at 298.15 K (vibrations below 60 cm^-1 counted as 60): 434.3 J/(mol K)
Rotational constants (GHz): 5.068, 0.373, 0.349

**COc1ccc(C(=O)CCC#N)cc1, C11H11NO2**

Frequencies (harmonic, cm-1): 35, 63, 69, 76, 103, 137, 169, 239, 242, 281, 302, 304, 368, 422, 447, 490, 504, 541, 579, 616, 644, 733, 768, 791, 825, 831, 860, 957, 958, 1001, 1002, 1029, 1036, 1077, 1089, 1130, 1182, 1188, 1196, 1214, 1238, 1296, 1319, 1322, 1335, 1356, 1404, 1454, 1470, 1479, 1481, 1508, 1517, 1554, 1622, 1656, 1734, 2297, 3029, 3051, 3087, 3093, 3100, 3134, 3165, 3195, 3202, 3215, 3226
Zero-point energy: 520.6 kJ/mol
Entropy at 298.15 K (vibrations below 60 cm^-1 counted as 60): 485.0 J/(mol K)
Rotational constants (GHz): 1.920, 0.266, 0.234